Conformers of NNc1ncccc1NC[C@@H]1CCC[C@H]1OCc1cn[nH]n1, calculated (isolated molecules, atoms numbered as in the SMILES, hydrogens last, ±0.004 eV)

| conformer | shape | energy above the lowest (eV) |
| --- | --- | --- |
| 1 | H23-N1-N2-C3 96°; N1-N2-C3-N4 -9°; C7-C8-N9-C10 8°; C8-N9-C10-C11 154°; N9-C10-C11-C12 62° | 0.000 |
| 2 | H23-N1-N2-C3 95°; N1-N2-C3-N4 -9°; C7-C8-N9-C10 -10°; C8-N9-C10-C11 -175°; N9-C10-C11-C12 -66° | 0.118 |
| 3 | H23-N1-N2-C3 102°; N1-N2-C3-N4 -3°; C7-C8-N9-C10 46°; C8-N9-C10-C11 67°; N9-C10-C11-C12 179°; hydrogen bond N1-H···N4 2.12 Å; hydrogen bond N2-H···O16 2.07 Å | 0.137 |
| 4 | H23-N1-N2-C3 -16°; N1-N2-C3-N4 -9°; C7-C8-N9-C10 -10°; C8-N9-C10-C11 -175°; N9-C10-C11-C12 -64° | 0.166 |
| 5 | H23-N1-N2-C3 18°; N1-N2-C3-N4 9°; C7-C8-N9-C10 11°; C8-N9-C10-C11 174°; N9-C10-C11-C12 -72° | 0.166 |